# Calculated enthalpies of isomers (isolated molecules, 298.15 K)

## C7H13NO2 (±0.009 eV)

isomer: enthalpy above the lowest of these (eV)
- C=C[C@@H](CN)OC/C=C/O: 0.107
- C=C[C@@H](CN)OC/C=C\O: 0.000

## C12H14N2O (±0.03 eV)

- N#C[C@@](O)(CC1CCC1)c1ccncc1: 1.809
- CC(=O)NC[C@@H](C#N)c1ccc(C)cc1: 0.000
- O=C[C@@H]1CCC[C@H]1/C=C/c1cccnn1: 2.299

## C11H15F3O3 (±0.012 eV)

- COC(=O)[C@]12CCC[C@]1(OC(F)(F)F)CCC2: 0.437
- COC(=O)[C@]12CCC[C@@]1(OC(F)(F)F)CCC2: 0.000

## C8H10BrN5O3S (±0.012 eV)

- NC(=O)[C@@H]1[C@H](NO)SC[C@@H]1/C(Br)=N\c1cnno1: 0.234
- NC(=O)[C@@H]1[C@@H](/C(Br)=N\c2cnno2)CS[C@@H]1NO: 0.020
- NC(=O)[C@@H]1[C@@H](NO)SC[C@H]1/C(Br)=N\c1cnno1: 0.000
- NC(=O)[C@@H]1[C@H](NO)SC[C@@H]1/C(Br)=N/c1cnno1: 0.036

## C15H21N3O (±0.013 eV)

- Cc1ccc(NC(=O)N2C[C@H]3CCCC[C@H]3C2)nc1: 0.000
- Cc1ccc(NC(=O)N2C[C@@H]3CCCC[C@H]3C2)nc1: 0.004

## C12H18O2S (±0.03 eV)

- CC(C)(CCc1ccccc1)S(C)(=O)=O: 0.953
- COC(CCc1ccccc1)(OC)SC: 1.759
- CC(C)c1cccc(CCS(C)(=O)=O)c1: 0.882
- CC(C)(C)c1ccccc1CS(C)(=O)=O: 1.174
- O=C(O)[C@@H]1CCS[C@@]23CCC[C@@H]2CC[C@@H]13: 0.000
- O=C([C@@H]1CCOC1)[C@H]1[C@@H]2CCCCS[C@@H]21: 2.135
- C[C@@H](CCCc1ccccc1)S(C)(=O)=O: 1.008
- C[C@@H](CCc1ccccc1)CS(C)(=O)=O: 1.025
- CS[C@@H]1CCC[C@H]([C@@H](O)c2ccoc2)C1: 1.537
- CC(C)(Cc1ccccc1)CS(C)(=O)=O: 0.946
- CC(C)CCc1cccc(S(C)(=O)=O)c1: 1.034